Computed conformers (gas phase, atoms numbered as in the SMILES, hydrogens last, ±0.1 kcal/mol):

**COC(=O)CC(=O)C(=O)CC(N)=O**

| conformer | shape | ΔE (kcal/mol) |
| --- | --- | --- |
| 1 | C1-O2-C3-O4 1°; O2-C3-C5-C6 166°; C3-C5-C6-O7 123°; C5-C6-C8-O9 -14°; C6-C8-C10-C11 -79°; hydrogen bond N12-H···O4 2.00 Å | 0.00 |
| 2 | C1-O2-C3-O4 0°; O2-C3-C5-C6 176°; C3-C5-C6-O7 -119°; C5-C6-C8-O9 35°; C6-C8-C10-C11 -161°; hydrogen bond N12-H···O9 1.99 Å | 0.48 |
| 3 | C1-O2-C3-O4 0°; O2-C3-C5-C6 -179°; C3-C5-C6-O7 120°; C5-C6-C8-O9 -37°; C6-C8-C10-C11 172°; hydrogen bond N12-H···O9 1.98 Å | 0.59 |
| 4 | C1-O2-C3-O4 1°; O2-C3-C5-C6 155°; C3-C5-C6-O7 114°; C5-C6-C8-O9 7°; C6-C8-C10-C11 63° | 1.38 |
| 5 | C1-O2-C3-O4 0°; O2-C3-C5-C6 168°; C3-C5-C6-O7 109°; C5-C6-C8-O9 -2°; C6-C8-C10-C11 63° | 1.44 |

**CC(=O)Nc1cc2ccc([N+](=O)[O-])cc2o1**

| conformer | shape | ΔE (kcal/mol) |
| --- | --- | --- |
| 1 | C1-C2-N4-C5 -179°; C2-N4-C5-C6 0°; C9-C10-N11-O12 0° | 0.00 |
| 2 | C1-C2-N4-C5 180°; C2-N4-C5-C6 -1°; C9-C10-N11-O12 0° | 0.01 |
| 3 | C1-C2-N4-C5 -1°; C2-N4-C5-C6 0°; C9-C10-N11-O12 -180° | 2.89 |
| 4 | C1-C2-N4-C5 0°; C2-N4-C5-C6 -180°; C9-C10-N11-O12 -180° | 3.95 |
| 5 | C1-C2-N4-C5 -178°; C2-N4-C5-C6 178°; C9-C10-N11-O12 0° | 6.17 |

**CN(C)c1cccc(NC(=O)CCl)c1**

| conformer | shape | ΔE (kcal/mol) |
| --- | --- | --- |
| 1 | C1-N2-C4-C5 -165°; C7-C8-N9-C10 -180°; C8-N9-C10-O11 0°; N9-C10-C12-Cl13 1° | 0.00 |
| 2 | C1-N2-C4-C5 164°; C7-C8-N9-C10 2°; C8-N9-C10-O11 -1°; N9-C10-C12-Cl13 1° | 0.89 |

**C=C[C@@H](Br)S/C=C/Oc1ccccc1**

| conformer | shape | ΔE (kcal/mol) |
| --- | --- | --- |
| 1 | C1-C2-C3-Br4 116°; C2-C3-S5-C6 174°; C3-S5-C6-C7 103°; C6-C7-O8-C9 153°; C7-O8-C9-C10 -32° | 0.00 |
| 2 | C1-C2-C3-Br4 -13°; C2-C3-S5-C6 -58°; C3-S5-C6-C7 -102°; C6-C7-O8-C9 -155°; C7-O8-C9-C10 -151° | 0.15 |
| 3 | C1-C2-C3-Br4 125°; C2-C3-S5-C6 63°; C3-S5-C6-C7 111°; C6-C7-O8-C9 4°; C7-O8-C9-C10 84° | 0.98 |
| 4 | C1-C2-C3-Br4 116°; C2-C3-S5-C6 -55°; C3-S5-C6-C7 -99°; C6-C7-O8-C9 161°; C7-O8-C9-C10 148° | 1.04 |
| 5 | C1-C2-C3-Br4 127°; C2-C3-S5-C6 72°; C3-S5-C6-C7 -96°; C6-C7-O8-C9 162°; C7-O8-C9-C10 149° | 1.31 |